**Electron affinities of radicals (calculated, gas phase, 298.15 K, machine-learned potential, ±0.5 kcal/mol)**

radical,anion,electron affinity (kcal/mol)
CN(CO)C(=O)[CH]S,CN(CO)C(=O)[CH-]S,40.9
CN(CS)C(=O)[CH]C#N,CN(CS)C(=O)[CH-]C#N,66.8
CN(CO)C(=O)C[S],CN(CO)C(=O)C[S-],67.5
CN(C[S])C(=O)CC#N,CN(C[S-])C(=O)CC#N,69.2